# Computed acidities (isolated molecules, 298.15 K, ±2 kJ/mol)

## CC(=O)Oc1cnc([N+](=O)[O-])nc1

ion formed,atom,deprotonation enthalpy (kJ/mol)
[CH2-]C(=O)Oc1cnc([N+](=O)[O-])nc1,C,1434

## CC(=O)Nc1nc2ccc(Br)cc2[nH]1

ion formed,atom,deprotonation enthalpy (kJ/mol)
CC(=O)Nc1nc2ccc(Br)cc2[n-]1,N,1379
CC(=O)[N-]c1nc2ccc(Br)cc2[nH]1,N,1389
[CH2-]C(=O)Nc1nc2ccc(Br)cc2[nH]1,C,1463